Isomers of C17H23NO2 (calculated, gas phase, 298.15 K, from a machine-learned potential, ±1.3 kJ/mol):

isomer: ΔH relative to the lowest isomer listed (kJ/mol)
O=C(Cc1ccccc1)N1CC[C@H]2COCCCC[C@H]21: 2.0
O=C(Cc1ccccc1)N1CC[C@H]2COCCCC[C@@H]21: 0.0